**Geometry, computed (isolated molecules, Å, at the energy minimum)**

C[C@@H]1C[C@@H]2S[C@]2(C(F)F)O1, C6H8F2OS

Rotational constants (GHz): 2.002, 0.880, 0.809

18
C[C@@H]1C[C@@H]2S[C@]2(C(F)F)O1
C -0.9684 -0.4748 -2.0745
C 1.1068 0.7347 0.3563
H -0.4029 -0.4512 2.8717
C 0.4331 -0.4613 0.8918
H 1.7032 1.3678 0.9973
H 0.5895 1.5783 -1.5843
H -0.2601 2.2696 -0.1983
F 1.5878 -0.4317 2.9339
C 0.4536 -0.8656 2.3404
H -1.1992 0.2036 -2.8965
S 1.8986 -0.8388 -0.1244
F 0.4139 -2.2108 2.4572
C 0.1325 1.3459 -0.6250
C -0.9830 0.2905 -0.7685
H -1.7236 -1.2580 -2.0518
H -1.9636 0.7432 -0.6278
O -0.8230 -0.6153 0.3523
H 0.0046 -0.9262 -2.2497

C=Cc1nsnc1C(=O)O, C5H4N2O2S

Rotational constants (GHz): 1.489, 1.174, 0.656

14
C=Cc1nsnc1C(=O)O
O -2.5321 0.0716 -1.9820
O -0.3641 0.4005 -2.3437
H 3.5754 0.3711 0.3469
N -2.1136 -0.3813 0.6206
C 0.1796 -0.0893 0.5964
C 2.6131 0.1631 0.7891
H -3.0773 -0.1425 -1.2116
C 1.5056 0.1846 0.0432
S -1.5804 -0.6055 2.1329
C -1.0535 -0.1048 -0.1265
H 2.5731 -0.0621 1.8452
H 1.5349 0.4059 -1.0127
N -0.0029 -0.3597 1.8862
C -1.2578 0.1485 -1.5840

O=C(N[C@@H]1CNc2ncsc2C1)[C@@H]1C[C@@H](S)c2[nH]ccc21, C14H16N4OS2

Rotational constants (GHz): 0.342, 0.273, 0.225

37
O=C(N[C@@H]1CNc2ncsc2C1)[C@@H]1C[C@@H](S)c2[nH]ccc21
C 1.0914 -0.0689 1.8804
H -1.8172 -2.5246 -1.7159
H -2.1621 2.1881 1.7112
C -2.2500 -2.7076 0.3593
C 0.9673 -1.5524 -1.0313
C -0.1914 -2.0918 0.9951
H -1.4502 3.5665 0.8456
H 0.1808 2.4763 2.4060
H 2.7419 -0.8672 0.0925
C 0.5460 2.2518 -0.9557
N -1.7311 1.7785 -0.2788
H 1.5654 -3.6286 -2.0006
H 0.8342 -0.5185 -1.3643
O 2.0293 0.4517 2.4654
H 0.1372 1.3964 -4.3025
C -0.0247 2.0692 1.4172
C -0.7406 1.8849 -1.2485
N -1.0041 1.5271 -2.5439
N -1.5046 -2.4354 -0.7667
C -1.4702 -2.4924 1.4756
H -0.6908 0.1360 0.9246
C 1.0203 2.5976 0.4224
S 1.4872 2.1253 -2.3892
H -2.6606 1.9133 -0.6419
S 1.4819 -2.4079 -2.5460
C 1.1241 -1.5364 1.4606
C -1.4262 2.4780 0.9636
H -1.7921 -2.6227 2.4943
H -3.2658 -3.0508 0.2758
C -0.2577 -2.0690 -0.3705
H 2.4541 -2.6074 0.1210
N 0.0014 0.6232 1.4748
H 1.9820 2.1406 0.6522
H 1.1327 3.6764 0.5489
C 1.9692 -1.6320 0.1485
C 0.0897 1.6174 -3.2482
H 1.6035 -2.0849 2.2689

O=C(N[C@@H]1CNc2ncsc2C1)[C@@H]1C[C@H](S)c2[nH]ccc21, C14H16N4OS2

Rotational constants (GHz): 0.386, 0.241, 0.227

37
O=C(N[C@@H]1CNc2ncsc2C1)[C@@H]1C[C@H](S)c2[nH]ccc21
C -1.3616 2.9095 -1.1039
N 0.5771 0.1307 1.3528
C 1.8959 -1.5716 -3.1688
H 0.4796 0.7696 0.5776
C -2.8879 -0.3635 -0.3349
H 2.5161 -2.6246 1.0776
H -2.4256 1.7269 -2.5013
C -2.9111 -0.4465 1.2126
C -0.5245 -0.2463 2.0372
N 2.5543 0.5972 -0.5144
C -1.8105 0.5230 1.7334
H 1.8467 -1.7616 -4.2292
C -1.1068 2.7355 0.2391
C 1.8604 -1.7095 -0.7518
C -2.3112 0.9904 -0.5153
H -2.1212 0.9571 2.6840
C 1.8141 -0.6131 1.4509
H 3.8629 -0.3126 0.8963
H -1.1025 3.7184 -1.7633
H 3.0322 1.1670 1.4279
C 2.9229 0.2493 0.8533
N 2.2683 -0.4295 -2.6612
C 1.7263 -1.9617 0.7169
C -1.7205 1.5045 0.6043
C 2.2471 -0.5148 -1.2944
H -0.5554 3.4191 0.8614
H 2.0143 -0.7996 2.5047
H -2.7661 -1.4580 1.5876
H -3.8817 -0.0881 1.5540
O -0.5126 -1.1400 2.8715
H 0.7709 -2.4261 0.9605
H -1.3096 -1.0106 -2.0374
S -1.7922 -1.6905 -0.9910
H 3.1863 1.2298 -0.9793
S 1.4936 -2.7943 -2.0330
H -3.8792 -0.4998 -0.7610
N -2.0890 1.8340 -1.5632

O=C(N[C@@H]1CNc2ncsc2C1)[C@H]1C[C@H](S)c2[nH]ccc21, C14H16N4OS2

Rotational constants (GHz): 0.482, 0.177, 0.158

37
O=C(N[C@@H]1CNc2ncsc2C1)[C@H]1C[C@H](S)c2[nH]ccc21
H -0.6340 -0.3541 3.0635
H 3.2013 -2.1962 0.2850
C -0.5071 1.8546 0.4168
N 1.9464 -1.5318 1.8829
C -0.6622 -0.0509 -2.9395
S 0.7824 -0.2408 4.9023
C -0.6536 -1.3253 -2.4413
C 0.2792 1.6275 2.8144
H -2.8413 1.2800 -0.7131
C 1.3036 -0.3630 2.1506
H 1.6261 -2.1014 -4.5679
C 2.3611 -0.1340 0.1778
C 2.6055 -1.3933 0.6807
H -0.3985 -0.1471 0.0504
H 1.9777 0.3625 4.8711
C -1.5266 1.0494 -2.4050
C -2.5514 -0.8261 -1.0846
C 1.5342 0.5202 1.1352
H -2.9961 -1.1045 -0.1310
O -1.0436 2.9229 0.1660
N 0.2147 -2.2128 -3.0178
S 0.5106 0.0497 -4.1920
H 0.9991 2.1589 3.4354
H -1.6378 -2.6950 -1.3506
H 1.9904 -2.3320 2.4858
H 2.7378 0.2479 -0.7555
N -1.4226 -1.7106 -1.3466
C 0.8848 -1.6096 -3.9588
H -0.9804 1.9852 -2.2921
H -3.3175 -0.8900 -1.8650
C 0.7169 1.7641 1.3215
H -0.7038 2.0552 3.0019
C 0.3448 0.1199 3.1759
H 1.2611 2.6945 1.1693
C -2.0406 0.6121 -1.0246
H -2.3741 1.2446 -3.0661
N -0.9864 0.6693 -0.0347